Computed conformers (gas phase, atoms numbered as in the SMILES, hydrogens last, ±0.4 kJ/mol):

**O=C(Nc1cnco1)[C@@H]1NC[C@H]2CCCCCC[C@H]21**

conformer	shape	ΔE (kJ/mol)
1	O1-C2-N3-C4 1°; C2-N3-C4-C5 0°; O1-C2-C9-N10 -180°; hydrogen bond N3-H···N10 2.09 Å	0.00
2	O1-C2-N3-C4 -2°; C2-N3-C4-C5 0°; O1-C2-C9-N10 -160°	2.95
3	O1-C2-N3-C4 0°; C2-N3-C4-C5 0°; O1-C2-C9-N10 169°; hydrogen bond N3-H···N10 2.08 Å	9.29
4	O1-C2-N3-C4 1°; C2-N3-C4-C5 106°; O1-C2-C9-N10 -179°; hydrogen bond N3-H···N10 2.09 Å	11.55
5	O1-C2-N3-C4 1°; C2-N3-C4-C5 1°; O1-C2-C9-N10 36°	16.29

**N[C@@H](c1nnc(C(F)(F)F)s1)C(F)(F)F**

conformer	shape	ΔE (kJ/mol)
1	H16-N1-C2-C3 63°; N1-C2-C3-N4 -142°; N5-C6-C7-F8 131°; N1-C2-C12-F13 -62°	0.00
2	H16-N1-C2-C3 -170°; N1-C2-C3-N4 30°; N5-C6-C7-F8 -103°; N1-C2-C12-F13 -62°	0.67
3	H16-N1-C2-C3 65°; N1-C2-C3-N4 -102°; N5-C6-C7-F8 110°; N1-C2-C12-F13 -58°	3.39
4	H16-N1-C2-C3 169°; N1-C2-C3-N4 89°; N5-C6-C7-F8 122°; N1-C2-C12-F13 180°	22.68

**CO[C@@](C)(O)CF**

conformer	shape	ΔE (kJ/mol)
1	C1-O2-C3-C4 -60°; O2-C3-O5-H14 67°; O2-C3-C6-F7 -70°	0.00
2	C1-O2-C3-C4 -49°; O2-C3-O5-H14 49°; O2-C3-C6-F7 68°	4.41
3	C1-O2-C3-C4 -179°; O2-C3-O5-H14 -73°; O2-C3-C6-F7 169°	7.54
4	C1-O2-C3-C4 -167°; O2-C3-O5-H14 167°; O2-C3-C6-F7 -174°	10.56
5	C1-O2-C3-C4 74°; O2-C3-O5-H14 54°; O2-C3-C6-F7 -56°	12.19

**CC(C)N(N)[C@@H]1CNCNC[C@@H]1B(O)OCCO**

conformer	shape	ΔE (kJ/mol)
1	C1-C2-N4-N5 59°; C2-N4-N5-H26 -80°; C2-N4-C6-C7 179°; C11-C12-B13-O14 102°; C12-B13-O14-H38 0°	0.00
2	C1-C2-N4-N5 -176°; C2-N4-N5-H26 -83°; C2-N4-C6-C7 -58°; C11-C12-B13-O14 -144°; C12-B13-O14-H38 16°; hydrogen bond O18-H···O14 1.92 Å	3.82
3	C1-C2-N4-N5 64°; C2-N4-N5-H26 148°; C2-N4-C6-C7 -53°; C11-C12-B13-O14 -146°; C12-B13-O14-H38 1°	10.78
4	C1-C2-N4-N5 -65°; C2-N4-N5-H26 -80°; C2-N4-C6-C7 -92°; C11-C12-B13-O14 -36°; C12-B13-O14-H38 0°; hydrogen bond O14-H···N10 1.88 Å	24.55